Distorted molecules, computed positions (Å), displacements from the relaxed shape (Å), forces (kcal/mol/Å, ±0.2) and work on the way back, half of force times distance (kcal/mol). Atoms in the order of the SMILES, hydrogens last

COC(=O)/C=C\CC(=O)O

Positions:
C1 0.898 2.682 1.693
O2 0.065 2.176 0.657
C3 -0.038 0.935 0.497
O4 0.585 0.225 1.015
C5 -0.835 0.455 -0.689
C6 -0.778 -0.426 -1.561
C7 0.190 -1.346 -1.464
C8 -0.375 -2.743 -0.627
O9 -0.893 -3.847 -0.713
O10 -0.303 -2.408 0.890
H11 0.557 2.156 2.659
H12 1.877 2.358 1.397
H13 0.696 3.666 1.994
H14 -1.544 1.472 -0.890
H15 -1.662 -0.666 -2.315
H16 0.212 -2.236 -2.254
H17 1.166 -1.330 -1.014
H18 0.294 -1.482 0.980

Displacements:
C1 0.030 0.001 0.032
O2 0.074 -0.087 0.052
C3 -0.043 -0.023 0.153
O4 -0.125 0.051 0.062
C5 0.099 -0.162 0.049
C6 0.089 0.081 -0.099
C7 0.040 0.259 -0.115
C8 -0.032 -0.047 -0.225
O9 -0.076 -0.117 0.073
O10 -0.078 0.004 -0.008
H11 -0.048 -0.020 0.073
H12 -0.021 -0.093 -0.008
H13 -0.025 -0.083 0.246
H14 0.152 0.119 0.057
H15 -0.035 -0.015 -0.096
H16 -0.078 -0.164 0.065
H17 0.066 -0.113 -0.028
H18 0.122 0.045 -0.025

Forces:
C1 -23.6 -81.2 49.4
O2 -48.5 136.4 -12.1
C3 -161.3 116.9 -228.4
O4 235.7 -279.1 227.9
C5 -101.2 274.8 83.2
C6 -99.8 -52.2 -110.9
C7 65.9 -268.1 -34.8
C8 -40.2 -12.9 157.6
O9 37.0 69.2 -53.7
O10 60.2 71.0 -65.0
H11 23.3 4.8 -30.4
H12 18.0 13.7 12.5
H13 -0.6 37.6 -23.5
H14 22.3 -72.7 6.4
H15 48.1 25.2 33.8
H16 17.0 67.9 -7.4
H17 3.5 24.2 1.4
H18 -55.7 -75.6 -6.0

Work:
C1 -0.4
O2 8.0
C3 15.3
O4 14.8
C5 25.2
C6 1.1
C7 31.4
C8 16.8
O9 7.4
O10 1.9
H11 1.7
H12 0.9
H13 4.4
H14 2.4
H15 2.7
H16 6.5
H17 1.3
H18 5.0

Sum of the work: 146.5 kcal/mol. Energy above the relaxed shape: 151.1 kcal/mol

NC[C@H](COC(F)(F)F)CC(=O)O

Positions:
N1 2.701 0.155 -0.141
C2 1.621 -0.786 -0.155
C3 0.264 -0.032 -0.268
C4 0.017 0.726 1.041
O5 -1.176 1.494 0.845
C6 -1.474 2.309 1.853
F7 -1.658 1.619 3.003
F8 -2.595 2.926 1.557
F9 -0.548 3.226 2.138
C10 -0.889 -0.994 -0.561
C11 -0.860 -1.494 -1.965
O12 -0.152 -1.127 -2.878
O13 -1.719 -2.549 -2.076
H14 2.817 0.627 -1.022
H15 3.576 -0.240 0.068
H16 1.607 -1.340 0.750
H17 1.724 -1.479 -1.003
H18 0.318 0.680 -1.095
H19 0.884 1.381 1.238
H20 -0.126 0.032 1.833
H21 -1.817 -0.528 -0.383
H22 -0.868 -1.815 0.170
H23 -1.732 -2.836 -3.016

Displacements:
N1 -0.010 -0.034 -0.021
C2 0.011 -0.017 0.017
C3 -0.011 0.003 -0.009
C4 -0.020 -0.004 0.018
O5 -0.018 -0.021 0.005
C6 0.006 0.001 -0.012
F7 0.009 -0.007 -0.001
F8 0.010 -0.011 -0.015
F9 -0.006 0.000 0.015
C10 -0.022 0.006 -0.024
C11 -0.004 0.036 -0.021
O12 0.029 -0.010 -0.027
O13 0.011 -0.004 0.019
H14 -0.019 0.013 0.008
H15 -0.003 0.041 -0.030
H16 -0.024 0.020 0.003
H17 0.044 -0.012 0.008
H18 -0.012 -0.001 -0.012
H19 0.005 -0.006 0.007
H20 -0.011 -0.018 -0.029
H21 0.012 -0.023 0.013
H22 -0.014 0.032 0.017
H23 -0.048 -0.029 0.007

Forces:
N1 -6.6 30.2 4.2
C2 -20.2 11.6 -37.1
C3 6.1 -4.8 6.5
C4 21.3 7.7 -34.4
O5 5.8 7.1 -0.5
C6 -6.4 -9.2 16.0
F7 -1.2 3.6 -3.7
F8 -6.5 5.6 -0.2
F9 3.3 -0.6 -6.8
C10 36.3 -1.0 13.1
C11 6.2 -27.3 -13.7
O12 -15.8 0.1 16.6
O13 1.2 5.1 -21.8
H14 -5.3 0.1 -4.6
H15 22.6 -16.1 9.2
H16 3.1 -14.4 21.2
H17 -8.1 -2.4 5.7
H18 2.7 0.9 2.8
H19 -11.6 -6.0 0.5
H20 -3.6 -11.8 19.1
H21 -28.3 17.2 0.5
H22 1.3 -3.1 -11.0
H23 3.8 7.4 18.4

Work:
N1 0.5
C2 0.5
C3 0.1
C4 0.5
O5 0.1
C6 0.1
F7 0.0
F8 0.1
F9 0.1
C10 0.6
C11 0.4
O12 0.5
O13 0.2
H14 0.0
H15 0.5
H16 0.1
H17 0.1
H18 0.0
H19 0.0
H20 0.2
H21 0.4
H22 0.2
H23 0.1

Sum of the work: 5.2 kcal/mol. Energy above the relaxed shape: 5.2 kcal/mol

O=C1OC[C@H](CCO)[C@@H]1Oc1ccccc1

Positions:
O1 -3.040 -0.434 -1.188
C2 -2.517 -0.356 -0.105
O3 -3.179 -0.023 1.012
C4 -2.278 -0.019 2.134
C5 -1.090 -0.903 1.703
C6 0.155 -0.633 2.560
C7 1.276 -1.592 2.209
O8 1.665 -1.587 0.850
C9 -1.017 -0.597 0.196
O10 -0.288 0.631 0.042
C11 0.299 0.837 -1.152
C12 1.350 1.767 -1.168
C13 1.974 2.059 -2.354
C14 1.609 1.409 -3.540
C15 0.539 0.562 -3.536
C16 -0.105 0.208 -2.329
H17 -1.986 1.001 2.299
H18 -2.835 -0.405 2.978
H19 -1.395 -1.954 1.841
H20 0.488 0.412 2.361
H21 -0.048 -0.676 3.590
H22 0.986 -2.578 2.387
H23 2.186 -1.367 2.860
H24 1.956 -0.702 0.576
H25 -0.586 -1.401 -0.378
H26 1.645 2.212 -0.227
H27 2.804 2.749 -2.328
H28 2.126 1.660 -4.454
H29 0.258 0.036 -4.477
H30 -0.928 -0.440 -2.329

Displacements:
O1 -0.004 0.013 -0.004
C2 -0.013 0.007 0.011
O3 -0.009 -0.002 0.003
C4 -0.002 -0.001 -0.001
C5 0.002 -0.017 -0.015
C6 -0.015 -0.011 0.038
C7 -0.030 -0.011 -0.001
O8 -0.021 -0.010 0.006
C9 0.010 -0.002 -0.030
O10 0.022 0.012 -0.002
C11 0.019 -0.007 0.024
C12 0.019 0.008 -0.001
C13 -0.019 0.003 -0.005
C14 -0.005 -0.033 -0.001
C15 -0.022 0.025 -0.001
C16 0.015 -0.024 0.029
H17 -0.019 -0.008 -0.032
H18 -0.011 0.001 -0.010
H19 -0.011 -0.018 0.020
H20 -0.007 0.006 0.010
H21 0.016 0.032 0.004
H22 -0.015 0.028 -0.033
H23 0.025 -0.013 0.009
H24 0.016 -0.019 -0.022
H25 0.007 -0.006 -0.011
H26 0.038 -0.017 0.006
H27 -0.003 -0.018 0.010
H28 -0.006 -0.012 0.005
H29 0.007 -0.029 -0.021
H30 0.039 -0.003 0.047

Forces:
O1 2.6 1.0 13.7
C2 5.7 -2.1 -26.1
O3 0.2 -1.8 -1.9
C4 0.5 -15.3 -10.3
C5 -5.7 6.8 16.9
C6 11.2 20.4 -55.9
C7 43.9 41.3 14.4
O8 0.4 11.0 -10.3
C9 -9.8 10.1 31.0
O10 -13.3 -17.7 17.2
C11 7.2 3.9 -27.7
C12 -12.9 -9.4 10.2
C13 12.5 -3.4 -5.0
C14 9.3 27.0 3.2
C15 -15.1 -40.7 -6.2
C16 26.2 31.6 -8.1
H17 6.0 10.9 5.4
H18 1.4 -0.4 3.3
H19 1.9 6.0 -5.9
H20 -3.8 -14.7 2.1
H21 -10.8 -6.8 32.0
H22 -11.1 -37.4 10.0
H23 -24.7 -6.9 -13.9
H24 -4.6 -10.0 7.2
H25 1.9 -1.4 -6.4
H26 0.3 3.0 -1.8
H27 0.7 1.6 -4.3
H28 0.0 -2.0 -1.7
H29 1.8 13.0 20.6
H30 -21.9 -17.7 -1.9

Work:
O1 0.0
C2 0.2
O3 0.0
C4 0.0
C5 0.2
C6 1.3
C7 0.9
O8 0.1
C9 0.5
O10 0.3
C11 0.3
C12 0.2
C13 0.1
C14 0.5
C15 0.3
C16 0.3
H17 0.2
H18 0.0
H19 0.1
H20 0.0
H21 0.1
H22 0.6
H23 0.3
H24 0.0
H25 0.0
H26 0.0
H27 0.0
H28 0.0
H29 0.4
H30 0.4

Sum of the work: 7.4 kcal/mol. Energy above the relaxed shape: 7.4 kcal/mol

COC/C=C/C=C\c1ccc(C)cc1

Positions:
C1 -1.841 2.443 3.431
O2 -3.117 1.962 3.164
C3 -3.055 0.897 2.208
C4 -2.664 1.327 0.860
C5 -1.620 0.964 0.167
C6 -1.261 1.474 -1.161
C7 -0.232 1.071 -1.937
C8 0.690 -0.034 -1.697
C9 2.008 0.105 -2.052
C10 2.908 -0.914 -1.812
C11 2.547 -2.150 -1.203
C12 3.523 -3.244 -1.047
C13 1.173 -2.268 -0.902
C14 0.267 -1.257 -1.168
H15 -1.330 2.915 2.570
H16 -1.959 3.225 4.197
H17 -1.179 1.647 3.857
H18 -4.057 0.464 2.234
H19 -2.316 0.133 2.528
H20 -3.382 2.098 0.406
H21 -0.977 0.288 0.561
H22 -1.876 2.281 -1.503
H23 -0.097 1.599 -2.879
H24 2.337 1.047 -2.467
H25 3.963 -0.773 -2.067
H26 3.128 -4.063 -0.410
H27 4.397 -2.846 -0.556
H28 3.854 -3.657 -1.985
H29 0.869 -3.205 -0.538
H30 -0.772 -1.432 -0.906

Displacements:
C1 -0.030 -0.011 -0.025
O2 -0.026 0.025 -0.001
C3 -0.014 0.009 -0.006
C4 0.029 -0.046 0.017
C5 -0.004 0.000 0.009
C6 0.017 0.005 0.000
C7 0.031 0.012 0.007
C8 0.019 0.012 -0.010
C9 -0.012 0.002 -0.020
C10 -0.025 0.002 -0.006
C11 0.016 -0.020 0.041
C12 0.000 -0.007 -0.020
C13 -0.012 0.021 0.022
C14 0.000 0.010 -0.024
H15 0.011 0.022 -0.003
H16 -0.017 0.005 -0.017
H17 -0.024 -0.022 0.011
H18 -0.020 0.017 0.014
H19 0.007 0.011 -0.004
H20 -0.018 -0.008 0.000
H21 -0.030 0.045 -0.052
H22 0.012 -0.010 0.017
H23 -0.009 -0.011 -0.017
H24 -0.016 0.012 0.004
H25 -0.010 -0.002 0.004
H26 0.027 -0.036 0.000
H27 -0.025 0.019 -0.019
H28 0.026 0.021 -0.009
H29 0.023 0.022 -0.032
H30 0.005 -0.001 0.011

Forces:
C1 23.9 15.6 21.8
O2 -0.9 -13.4 -18.6
C3 3.8 -16.8 21.9
C4 -71.3 61.5 -14.3
C5 6.2 24.1 -52.1
C6 -0.2 -6.8 9.8
C7 -15.5 6.0 -2.4
C8 -25.4 -7.0 5.4
C9 17.7 1.2 0.8
C10 24.7 -24.0 10.6
C11 -35.2 44.9 -26.2
C12 -0.6 -15.1 24.5
C13 34.5 6.3 -15.0
C14 -2.5 0.2 11.4
H15 -7.2 -8.9 3.5
H16 2.0 -6.8 -5.2
H17 -9.3 10.3 -8.7
H18 3.6 -0.8 -3.8
H19 -8.6 4.4 5.0
H20 24.4 -24.2 12.8
H21 44.6 -47.5 30.2
H22 -4.5 8.2 -6.3
H23 2.0 0.8 3.8
H24 2.8 -0.9 -2.5
H25 -8.0 0.5 -0.3
H26 4.6 10.9 -10.5
H27 10.1 -0.6 5.0
H28 -1.1 -3.4 -9.4
H29 -15.8 -22.5 13.4
H30 1.3 3.9 -4.6

Work:
C1 0.7
O2 0.1
C3 0.2
C4 2.6
C5 0.2
C6 0.0
C7 0.2
C8 0.3
C9 0.1
C10 0.4
C11 1.3
C12 0.2
C13 0.3
C14 0.1
H15 0.1
H16 0.0
H17 0.0
H18 0.1
H19 0.0
H20 0.1
H21 2.5
H22 0.1
H23 0.0
H24 0.0
H25 0.0
H26 0.1
H27 0.2
H28 0.0
H29 0.6
H30 0.0

Sum of the work: 10.8 kcal/mol. Energy above the relaxed shape: 10.7 kcal/mol